# Proton affinities (calculated, gas phase, 298.15 K, ±0.6 kcal/mol)

## CC(=O)Oc1cccc(NC(=O)CC(=O)O)c1

| ion formed | atom | proton affinity (kcal/mol) |
| --- | --- | --- |
| CC(=O)Oc1cccc(NC(=[OH+])CC(=O)O)c1 | O | 214.6 |
| CC(=[OH+])Oc1cccc(NC(=O)CC(=O)O)c1 | O | 209.5 |
| CC(=O)[OH+]c1cccc(NC(=O)CC(=O)O)c1 | O | 187.1 |

## CC(=O)Oc1cccc(NC(=O)CC(C)(C)C)c1

| ion formed | atom | proton affinity (kcal/mol) |
| --- | --- | --- |
| CC(=O)Oc1cccc(NC(=[OH+])CC(C)(C)C)c1 | O | 221.2 |
| CC(=[OH+])Oc1cccc(NC(=O)CC(C)(C)C)c1 | O | 211.0 |